Geometry (calculated, gas phase, Å, at the energy minimum):

25
C11H10F2O2
H -1.0279 -1.7666 1.4874
H 3.6080 -0.0821 1.2417
H -2.0614 -0.7007 -1.0906
F -0.7254 -0.4133 -3.3144
H -2.1375 1.5470 -2.6690
H 0.8515 -3.1391 2.3614
H 0.4480 0.7017 -2.1234
C -0.9396 0.6096 0.2659
C 2.5894 -0.4379 1.2769
H -3.1800 1.4219 -1.2335
C -0.7484 2.1111 0.0821
C -2.1509 1.4116 -1.5922
H -1.7931 0.5150 0.9455
C 0.2254 -0.1436 0.8501
C 2.3138 -1.6745 1.8282
C -1.4037 0.1663 -1.1298
F 3.3267 -2.4153 2.3027
O -0.1116 2.8661 0.7551
O -1.4499 2.5196 -1.0008
C -0.0135 -1.3935 1.4230
C 1.5358 0.3272 0.7874
C 1.0262 -2.1719 1.9148
H 1.7410 1.3054 0.3782
H 0.3138 -1.0193 -1.7035
C -0.2368 -0.1447 -2.0432

Structure: O=C1OC[C@@H](CF)[C@H]1c1ccc(F)cc1